# Heats of reaction (computed, gas phase, 298.15 K, ±1.1 kcal/mol)

| reaction | type | heat of reaction (kcal/mol) |
| --- | --- | --- |
| CCC(NC)S(=O)(=O)CS(=O)(=O)c1cc(CN)no1 + nitric acid, O[N+](=O)[O-] → CCC(NC)S(=O)(=O)CS(=O)(=O)c1onc(CN)c1[N+](=O)[O-] + water, O | nitration of the aromatic ring with nitric acid | -17.5 |
| CCC(NC)S(=O)(=O)CS(=O)(=O)c1cc(CN)no1 + methane, C → ethane, CC + CNC(C)S(=O)(=O)CS(=O)(=O)c1cc(CN)no1 | exchange of groups with methane | 2.0 |